# Reaction enthalpies from bond strengths, computed (isolated molecules, 298.15 K, bond dissociation enthalpies in kcal/mol, machine-learned potential, ±0.6 kcal/mol)

CC(=O)OCC#CCF + ClCl → CC(=O)OCl + FCC#CCCl: ΔH 15.9 kcal/mol
  broken: O-C in CC(=O)OCC#CCF 74.5, Cl-Cl in ClCl 57.8
  formed: O-Cl in CC(=O)OCl 47.0, C-Cl in FCC#CCCl 69.4

C=Cc1cc(C2CC2)n[nH]1 + Br → BrC1CC1 + C=Cc1ccn[nH]1: ΔH 10.9 kcal/mol
  broken: C-C in C=Cc1cc(C2CC2)n[nH]1 118.7, Br-H in Br 87.2
  formed: C-Br in BrC1CC1 77.5, C-H in C=Cc1ccn[nH]1 117.5

C#Cc1cccc(C(=O)NCC#N)c1 + O → C#CO + N#CCNC(=O)c1ccccc1: ΔH 22.9 kcal/mol
  broken: C-C in C#Cc1cccc(C(=O)NCC#N)c1 139.8, O-H in O 118.6
  formed: C-O in C#CO 122.4, C-H in N#CCNC(=O)c1ccccc1 113.1

CCCOC(=O)c1cccc(OC)c1 + C → CCCOC(C)=O + COc1ccccc1: ΔH 6.0 kcal/mol
  broken: C-C in CCCOC(=O)c1cccc(OC)c1 107.6, C-H in C 104.7
  formed: C-C in CCCOC(C)=O 93.9, C-H in COc1ccccc1 112.4